# Tautomers (computed, gas phase, 298.15 K, ±0.5 kcal/mol)

tautomer A	tautomer B	ΔH (A to B) (kcal/mol)	ΔG (A to B) (kcal/mol)
CC(C)(C)C1CCCC(C(N)=O)O1	CC(C)(C)C1CCCC(=C(N)O)O1	25.6	25.7
CC(C)(C)C1CCCC(C(N)=O)O1	CC(C)(C)C1CCCC(C(=N)O)O1	12.4	12.8
Nc1ccc(C2CC2[N+](=O)[O-])cc1	Nc1ccc(C2CC2=[N+]([O-])O)cc1	29.1	28.5
CC(=O)c1cncc(C(F)(F)F)c1	C=C(O)c1cncc(C(F)(F)F)c1	11.2	11.6
CN(C)CNC(=O)CC=[N+]=[N-]	CN(C)CNC(O)=CC=[N+]=[N-]	17.9	18.5
CN(C)CNC(=O)CC=[N+]=[N-]	CN(C)CN=C(O)CC=[N+]=[N-]	10.7	11.3
Sc1nc2ccc(Cl)cc2[nH]1	S=c1[nH]c2ccc(Cl)cc2[nH]1	-7.8	-7.1
Sc1nc2ccc(Cl)cc2[nH]1	Sc1nc2cc(Cl)ccc2[nH]1	0.1	0.1
CCOC(=O)NCC=O	CCOC(=O)NC=CO	4.9	5.7
CCOC(=O)NCC=O	CCOC(O)=NCC=O	19.6	20.1
CCOC(=O)NCC=O	CCOC(O)=NC=CO	21.1	21.8